## Electron affinities of radicals, computed (isolated molecules, 298.15 K, from a machine-learned potential, ±2 kJ/mol)

| radical | anion | electron affinity (kJ/mol) |
| --- | --- | --- |
| C=CC(C#CC)NC=C[NH] | C=CC(C#CC)NC=C[NH-] | 71 |
| C=CC(C#CC)[N]C=CN | C=CC(C#CC)[N-]C=CN | 82 |
| [NH]CCCC[N+](=O)[O-] | [NH-]CCCC[N+](=O)[O-] | 114 |
| [CH2]C(=O)OC1CCC1 | [CH2-]C(=O)OC1CCC1 | 169 |
| [CH2]C(=O)OC(C)(C)COC | [CH2-]C(=O)OC(C)(C)COC | 181 |
| CC(=O)Nc1cccc(NC(=O)[CH]C2CC2)c1 | CC(=O)Nc1cccc(NC(=O)[CH-]C2CC2)c1 | 188 |
| [CH2]C(=O)Nc1cccc(NC(=O)CC2CC2)c1 | [CH2-]C(=O)Nc1cccc(NC(=O)CC2CC2)c1 | 196 |
| C=CC=NCC[O] | C=CC=NCC[O-] | 203 |
| [CH2]C(=O)c1cccc(C=CCN(C)C)c1 | [CH2-]C(=O)c1cccc(C=CCN(C)C)c1 | 206 |
| CCc1oc([S])cc1CO | CCc1oc([S-])cc1CO | 216 |
| CCc1oc(S)cc1C[O] | CCc1oc(S)cc1C[O-] | 224 |
| O=C[C](C=CB(O)O)C1CCC1 | O=C[C-](C=CB(O)O)C1CCC1 | 236 |
| CC(=O)[N]c1cccc(NC(=O)CC2CC2)c1 | CC(=O)[N-]c1cccc(NC(=O)CC2CC2)c1 | 280 |
| CC(=O)Nc1cccc([N]C(=O)CC2CC2)c1 | CC(=O)Nc1cccc([N-]C(=O)CC2CC2)c1 | 282 |
| [O]c1ncon1 | [O-]c1ncon1 | 301 |
| [O]B(O)C=CC(C=O)C1CCC1 | O=CC(C=CB([O-])O)C1CCC1 | 336 |